Relaxed molecules: calculated positions (Å); atoms in the order of the SMILES, hydrogens last

**C=CO[C@@H](/C=C/N)C(C)C**

25
C=CO[C@@H](/C=C/N)C(C)C
C 2.37 -0.93 1.48
C 2.47 -0.76 0.15
O 1.51 -0.41 -0.73
C 0.19 -0.16 -0.23
C 0.12 1.21 0.37
C -0.29 1.44 1.61
N -0.50 2.69 2.19
C -0.75 -0.34 -1.43
C -0.60 -1.73 -2.03
C -2.19 -0.08 -1.02
H 3.25 -1.23 2.01
H 1.47 -0.76 2.04
H 3.40 -0.92 -0.36
H -0.06 -0.91 0.52
H 0.41 2.03 -0.28
H -0.57 0.61 2.25
H -0.04 3.45 1.71
H -0.32 2.73 3.18
H -0.45 0.40 -2.18
H -1.28 -1.85 -2.87
H 0.41 -1.92 -2.36
H -0.86 -2.49 -1.28
H -2.34 0.93 -0.64
H -2.86 -0.23 -1.87
H -2.50 -0.78 -0.23

Bonds of each atom but hydrogen, with their lengths:
C1: C2 1.34, H11 1.07, H12 1.07
C2: C1 1.34, O3 1.35, H13 1.07
O3: C2 1.35, C4 1.43
C4: O3 1.43, C5 1.50, C8 1.53, H14 1.09
C5: C4 1.50, C6 1.33, H15 1.09
C6: C5 1.33, N7 1.39, H16 1.08
N7: C6 1.39, H17 1.01, H18 1.01
C8: C4 1.53, C9 1.52, C10 1.52, H19 1.10
C9: C8 1.52, H20 1.09, H21 1.08, H22 1.10
C10: C8 1.52, H23 1.09, H24 1.09, H25 1.10

Double bonds: C1=C2, C5=C6

Angles: C1–C2–O3 129°, C2–O3–C4 118°, O3–C4–C5 110°, O3–C4–C8 106°, C5–C4–C8 113°, C4–C5–C6 123°, C5–C6–N7 126°, C4–C8–C9 111°, C4–C8–C10 110°, C9–C8–C10 111°

**Fc1ccc([C@@H]2C=CC3=CC=C[C@H]32)cc1**

26
Fc1ccc([C@@H]2C=CC3=CC=C[C@H]32)cc1
F -2.35 -3.26 3.22
C -1.87 -2.31 2.39
C -1.65 -2.63 1.07
C -1.16 -1.65 0.22
C -0.89 -0.36 0.69
C -0.34 0.68 -0.24
C -1.02 0.78 -1.59
C -0.15 1.04 -2.59
C 1.19 1.09 -2.02
C 2.33 1.80 -2.16
C 3.07 1.70 -0.90
C 2.36 0.98 0.01
C 1.14 0.45 -0.67
C -1.13 -0.08 2.03
C -1.62 -1.05 2.90
H -1.87 -3.63 0.72
H -0.99 -1.88 -0.82
H -0.40 1.66 0.25
H -2.09 0.69 -1.70
H -0.41 1.23 -3.62
H 2.62 2.41 -3.00
H 4.03 2.16 -0.72
H 2.69 0.72 1.00
H 1.26 -0.63 -0.79
H -0.93 0.92 2.41
H -1.81 -0.84 3.94

Bonds of each atom but hydrogen, with their lengths:
F1: C2 1.35
C2: F1 1.35, C3 1.38, C15 1.38
C3: C2 1.38, C4 1.39, H16 1.08
C4: C3 1.39, C5 1.40, H17 1.08
C5: C4 1.40, C6 1.50, C14 1.39
C6: C5 1.50, C7 1.51, C13 1.56, H18 1.10
C7: C6 1.51, C8 1.35, H19 1.08
C8: C7 1.35, C9 1.46, H20 1.08
C9: C8 1.46, C10 1.35, C13 1.49
C10: C9 1.35, C11 1.46, H21 1.08
C11: C10 1.46, C12 1.36, H22 1.08
C12: C11 1.36, C13 1.49, H23 1.08
C13: C6 1.56, C9 1.49, C12 1.49, H24 1.09
C14: C5 1.39, C15 1.39, H25 1.09
C15: C2 1.38, C14 1.39, H26 1.08

Double bonds: C7=C8, C9=C10, C11=C12
Aromatic bonds: C2:C3, C2:C15, C3:C4, C4:C5, C5:C14, C14:C15

Angles: F1–C2–C3 119°, F1–C2–C15 119°, C3–C2–C15 122°, C2–C3–C4 119°, C3–C4–C5 121°, C4–C5–C6 120°, C4–C5–C14 118°, C6–C5–C14 121°, C5–C6–C7 116°, C5–C6–C13 115°, C7–C6–C13 101°, C6–C7–C8 113°, C7–C8–C9 108°, C8–C9–C10 139°, C8–C9–C13 108°, C10–C9–C13 110°, C9–C10–C11 108°, C10–C11–C12 110°, C11–C12–C13 108°, C6–C13–C9 103°, C6–C13–C12 127°, C9–C13–C12 103°, C5–C14–C15 122°, C2–C15–C14 118°